# Reaction enthalpies from bond strengths, computed (gas phase, 298.15 K, bond dissociation enthalpies in kJ/mol, machine-learned potential, ±3 kJ/mol)

COc1ccc(CSSC[Si](C)(C)C)cc1 + [H][H] → C[Si](C)(C)CSSCc1ccccc1 + CO: ΔH -47.1 kJ/mol
  broken: C-O in COc1ccc(CSSC[Si](C)(C)C)cc1 428.0, H-H in [H][H] 435.4
  formed: C-H in C[Si](C)(C)CSSCc1ccccc1 472.4, O-H in CO 438.1